## Conformers of CN[C@]1(NC(C)=O)C[C@]2(S)O[C@@H]2C[C@]1(O)S(=O)(=O)NCCO (computed, gas phase, atoms numbered as in the SMILES, hydrogens last, ±0.4 kJ/mol)

conformer	shape	relative energy (kJ/mol)
1	C1-N2-C3-N4 79°; N2-C3-N4-C5 174°; C3-N4-C5-C6 -171°; C8-C9-S10-H33 -54°; C13-C14-O15-H37 151°; hydrogen bond O15-H···O7 1.65 Å	0.00
2	C1-N2-C3-N4 78°; N2-C3-N4-C5 175°; C3-N4-C5-C6 -172°; C8-C9-S10-H33 56°; C13-C14-O15-H37 151°; hydrogen bond O15-H···O7 1.64 Å; hydrogen bond N19-H···O15 2.20 Å; hydrogen bond O22-H···O18 1.91 Å	6.28
3	C1-N2-C3-N4 79°; N2-C3-N4-C5 175°; C3-N4-C5-C6 -172°; C8-C9-S10-H33 54°; C13-C14-O15-H37 151°; hydrogen bond O15-H···O7 1.66 Å	8.17
4	C1-N2-C3-N4 71°; N2-C3-N4-C5 176°; C3-N4-C5-C6 -169°; C8-C9-S10-H33 -53°; C13-C14-O15-H37 155°; hydrogen bond N2-H···O11 2.25 Å; hydrogen bond O15-H···O7 1.70 Å; hydrogen bond N19-H···N2 2.22 Å	16.93
5	C1-N2-C3-N4 -22°; N2-C3-N4-C5 177°; C3-N4-C5-C6 -174°; C8-C9-S10-H33 59°; C13-C14-O15-H37 157°; hydrogen bond O15-H···O7 1.66 Å	19.63